Calculated reaction enthalpies from bond strengths (gas phase, 298.15 K, bond dissociation enthalpies in kJ/mol, ±2 kJ/mol):

CCOC(=O)NCN + ClCl (chlorine) -> NCNC(=O)OCCl + CCl (chloromethane): ΔH -79 kJ/mol
  broken: C-C in CCOC(=O)NCN 377, Cl-Cl in ClCl (chlorine) 242
  formed: C-Cl in NCNC(=O)OCCl 348, C-Cl in CCl (chloromethane) 350

c1cnc2c(n1)CCS2 + ClCl (chlorine) -> Cl (hydrogen chloride) + Clc1cnc2c(n1)SCC2: ΔH -124 kJ/mol
  broken: H-C in c1cnc2c(n1)CCS2 454, Cl-Cl in ClCl (chlorine) 242
  formed: H-Cl in Cl (hydrogen chloride) 431, C-Cl in Clc1cnc2c(n1)SCC2 389

COCC1NC1Cl + O (water) -> COCC1NC1O + Cl (hydrogen chloride): ΔH 4 kJ/mol
  broken: C-Cl in COCC1NC1Cl 376, O-H in O (water) 496
  formed: C-O in COCC1NC1O 437, Cl-H in Cl (hydrogen chloride) 431

Fc1cscc1F + CCl (chloromethane) -> C (methane) + Fc1csc(Cl)c1F: ΔH 4 kJ/mol
  broken: H-C in Fc1cscc1F 503, C-Cl in CCl (chloromethane) 350
  formed: H-C in C (methane) 438, C-Cl in Fc1csc(Cl)c1F 411